Conformers of O=C(O)CC(=O)OCl, computed (isolated molecules, atoms numbered as in the SMILES, hydrogens last, ±0.1 kcal/mol):

{"conformer": "1", "shape": "O1-C2-O3-H9 0°; O1-C2-C4-C5 -2°; C2-C4-C5-O6 -96°; C4-C5-O7-Cl8 -177°", "delta_e_kcal_per_mol": 0.00}
{"conformer": "2", "shape": "O1-C2-O3-H9 -1°; O1-C2-C4-C5 131°; C2-C4-C5-O6 128°; C4-C5-O7-Cl8 -180°", "delta_e_kcal_per_mol": 0.48}
{"conformer": "3", "shape": "O1-C2-O3-H9 -180°; O1-C2-C4-C5 179°; C2-C4-C5-O6 2°; C4-C5-O7-Cl8 180°; hydrogen bond O3-H···O6 1.78 Å", "delta_e_kcal_per_mol": 0.60}
{"conformer": "4", "shape": "O1-C2-O3-H9 0°; O1-C2-C4-C5 -52°; C2-C4-C5-O6 -46°; C4-C5-O7-Cl8 177°", "delta_e_kcal_per_mol": 0.83}
{"conformer": "5", "shape": "O1-C2-O3-H9 -1°; O1-C2-C4-C5 -12°; C2-C4-C5-O6 108°; C4-C5-O7-Cl8 1°", "delta_e_kcal_per_mol": 4.24}